Bonds broken and formed (calculated, gas phase, 298.15 K, bond dissociation enthalpies in kJ/mol, from a machine-learned potential, ±2 kJ/mol):

Nc1cccc(NCC=O)c1 + OO -> Nc1cccc(O)c1 + O=CCNO: ΔH -93.5 kJ/mol
  broken: C-N in Nc1cccc(NCC=O)c1 423.7, O-O in OO 209.5
  formed: C-O in Nc1cccc(O)c1 466.8, N-O in O=CCNO 259.9

CC(=O)Nc1ccc(Br)c(S)c1 + N -> NBr + CC(=O)Nc1cccc(S)c1: ΔH 100.7 kJ/mol
  broken: Br-C in CC(=O)Nc1ccc(Br)c(S)c1 347.0, N-H in N 448.6
  formed: Br-N in NBr 217.8, C-H in CC(=O)Nc1cccc(S)c1 477.1